Computed effects of one substituent (gas phase, 298.15 K, from a machine-learned potential, ±1.9 kJ/mol)

Bond dissociation enthalpy:

substituent: molecule, product, bond dissociation enthalpy (kJ/mol)
4-aminophenyl: NC=C=CCc1ccc(N)cc1, [CH]=C=CN + [CH2]c1ccc(N)cc1, 257
amino: NC=C=CCN, [CH]=C=CN + [CH2]N, 285
methoxy: COCC=C=CN, [CH2]OC + [CH]=C=CN, 297
carbamoyl: NC=C=CCC(N)=O, [CH]=C=CN + [CH2]C(N)=O, 297
H: CC=C=CN, [CH3] + [CH]=C=CN, 314
2-hydroxyethyl: NC=C=CCCCO, [CH]=C=CN + [CH2]CCO, 316

Deprotonation enthalpy:

substituent: molecule, product, deprotonation enthalpy (kJ/mol)
nitro: C=CCNC[N+](=O)[O-], C=CCN[CH-][N+](=O)[O-], 1489
formyl: C=CCNCC=O, C=CCN[CH-]C=O, 1508
acetyl: C=CCNCC(C)=O, C=CCN[CH-]C(C)=O, 1518
carboxy: C=CCNCC(=O)O, C=CCN[CH-]C(=O)O, 1531
methylsulfonyl: C=CCNCS(C)(=O)=O, C=CCN[CH-]S(C)(=O)=O, 1541
methoxycarbonyl: C=CCNCC(=O)OC, C=CCN[CH-]C(=O)OC, 1544
cyano: C=CCNCC#N, C=CCN[CH-]C#N, 1559
carbamoyl: C=CCNCC(N)=O, C=CCN[CH-]C(N)=O, 1563

Loss of hydrogen chloride:

substituent: molecule, product, reaction enthalpy (kJ/mol)
propynyl: CC#CC(Cl)CCCN, CC#CC=CCCN + Cl, 38
2-furyl: NCCCC(Cl)c1ccco1, NCCC=Cc1ccco1 + Cl, 41
isopropenyl: C=C(C)C(Cl)CCCN, C=C(C)C=CCCN + Cl, 45
phenyl: NCCCC(Cl)c1ccccc1, NCCC=Cc1ccccc1 + Cl, 48
acetyl: CC(=O)C(Cl)CCCN, CC(=O)C=CCCN + Cl, 50
H: NCCCCCl, C=CCCN + Cl, 61